One bond to hydrogen stretched or pressed, computed positions (Å) and forces (kJ/mol/Å, ±0.9). Atoms in the order of the SMILES, hydrogens last

molecule	bond	relaxed length (Å)	length (Å)	force on H, away from its neighbour (kJ/mol/Å)	energy above the relaxed shape (kJ/mol)
COC(=O)[C@@H](O)Cc1ccc(C(F)(F)F)cc1	C5–H21	1.094	0.963	601.0	34.5

# COC(=O)[C@@H](O)Cc1ccc(C(F)(F)F)cc1

28
positions, forces
C -1.530 -1.500 2.850 1.8 -3.8 0.4
O -1.024 -2.094 1.644 -1.3 -0.8 1.9
C -1.614 -1.665 0.530 -1.6 16.0 -1.4
O -2.522 -0.872 0.498 2.6 -2.8 1.5
C -1.009 -2.277 -0.717 60.4 567.1 -27.1
O -1.708 -1.813 -1.841 -9.6 7.9 -9.0
C 0.486 -1.945 -0.826 4.9 12.4 1.4
C 0.758 -0.470 -0.723 1.1 -5.3 -0.8
C 1.206 0.083 0.475 0.6 2.3 -1.8
C 1.423 1.451 0.593 0.3 0.9 1.6
C 1.189 2.277 -0.498 0.2 0.0 1.8
C 1.386 3.759 -0.392 0.5 -0.7 -1.1
F 2.103 4.099 0.683 0.3 0.2 1.2
F 2.019 4.251 -1.465 -0.7 0.6 0.1
F 0.217 4.410 -0.304 0.1 -0.1 -0.4
C 0.741 1.740 -1.702 0.8 0.0 -0.7
C 0.529 0.375 -1.812 0.2 0.2 1.9
H -1.369 -0.426 2.829 -0.1 2.5 -0.4
H -2.592 -1.704 2.951 -1.1 0.0 0.1
H -0.971 -1.959 3.657 -0.1 0.1 -0.4
H -1.103 -3.233 -0.650 -57.6 -597.2 36.0
H -2.370 -1.192 -1.512 1.6 1.0 -2.4
H 1.020 -2.482 -0.042 -0.6 0.7 -0.8
H 0.821 -2.331 -1.788 -1.2 0.1 0.4
H 1.397 -0.564 1.321 -0.1 -0.8 0.9
H 1.780 1.870 1.522 -0.3 0.0 -1.3
H 0.569 2.389 -2.549 -0.5 0.2 -0.4
H 0.180 -0.046 -2.744 -0.3 -0.4 -0.8